Calculated bonds broken and formed (isolated molecules, 298.15 K, bond dissociation enthalpies in kJ/mol, ±2 kJ/mol):

FC(F)(F)CCCCl + N (ammonia) → NF + FC(F)CCCCl: ΔH 267 kJ/mol
  broken: F-C in FC(F)(F)CCCCl 534, N-H in N (ammonia) 449
  formed: F-N in NF 292, C-H in FC(F)CCCCl 424